**Isomers (computed, isolated molecules, 298.15 K)**

C6H11NOSi (±1.7 kJ/mol)

| isomer | relative enthalpy (kJ/mol) |
| --- | --- |
| C[Si](C)(C)c1ncco1 | 0.0 |
| N#C[SiH2]OCC1CCC1 | 61.8 |
| C=C(/C=C/[SiH3])NC(C)=O | 135.0 |
| NC[SiH2]Cc1ccco1 | 135.7 |
| CC#C[SiH2]CNC(C)=O | 144.8 |
| O=C1N[C@H](C2CC2)[C@H]1[SiH3] | 189.9 |
| O=C1N[C@H]([SiH3])[C@H]1C1CC1 | 211.3 |
| N#C[C@](O)([SiH3])CC1CC1 | 224.3 |

C16H10F2N4O (±1.4 kJ/mol)

| isomer | relative enthalpy (kJ/mol) |
| --- | --- |
| N#Cc1cc(/C(F)=N/O)c2ccccc2c1Cc1[nH]ncc1F | 0.0 |
| N#Cc1cc(/C(F)=N\O)c2ccccc2c1Cc1[nH]ncc1F | 8.0 |

C4H7NO3Si (±1.7 kJ/mol)

| isomer | relative enthalpy (kJ/mol) |
| --- | --- |
| CC(=O)O[SiH2]OCC#N | 0.0 |
| CC(=O)NC(=O)C(=O)[SiH3] | 210.8 |
| N#C[C@](O)([SiH3])CC(=O)O | 229.2 |
| N#C[C@](O)(C[SiH3])C(=O)O | 230.7 |
| CC#C[SiH2]OC[N+](=O)[O-] | 498.5 |
| C#CCCO[SiH2][N+](=O)[O-] | 508.0 |

C13H20BrFN4O4S (±1.4 kJ/mol)

| isomer | relative enthalpy (kJ/mol) |
| --- | --- |
| CO[C@H]1CN[C@@H]2[C@H](NS(=O)(=O)c3cc(C)[nH]n3)[C@@](O)(Br)C[C@@]2(F)C1 | 0.0 |
| CO[C@H]1CN[C@H]2[C@H](NS(=O)(=O)c3cc(C)[nH]n3)[C@@](O)(Br)C[C@@]2(F)C1 | 6.0 |
| CO[C@H]1CN[C@@H]2[C@H](NS(=O)(=O)c3cc(C)[nH]n3)[C@@](O)(Br)C[C@]2(F)C1 | 8.4 |
| CO[C@H]1CN[C@H]2[C@H](NS(=O)(=O)c3cc(C)[nH]n3)[C@](O)(Br)C[C@]2(F)C1 | 21.9 |

C6H9ClN2O2 (±2 kJ/mol)

| isomer | relative enthalpy (kJ/mol) |
| --- | --- |
| CC(=O)NN1C[C@H](Cl)CC1=O | 0.0 |
| NC(=O)[C@H]1CCN(Cl)C(=O)C1 | 10.5 |
| CC(=O)N[C@H]1CC(=O)N(Cl)C1 | 27.0 |

C16H16ClN5S (±1.4 kJ/mol)

| isomer | relative enthalpy (kJ/mol) |
| --- | --- |
| C[C@H](c1cccnn1)c1ncsc1[C@](N)(Cl)Cc1ccncc1 | 0.0 |
| C[C@H](c1cccnn1)c1ncsc1[C@@](N)(Cl)Cc1ccncc1 | 5.4 |

C9H14N2O2 (±2 kJ/mol)

| isomer | relative enthalpy (kJ/mol) |
| --- | --- |
| CC(C)(C)NC(=O)Nc1ccco1 | 0.0 |
| COc1ccc([C@](N)(O)CN)cc1 | 43.7 |
| COc1cncnc1OC(C)(C)C | 74.9 |
| CC(=O)c1noc(N)c1C(C)(C)C | 128.7 |

C6H11NO3S (±0.9 kJ/mol)

| isomer | relative enthalpy (kJ/mol) |
| --- | --- |
| C=CC/C(CS(C)(=O)=O)=N/O | 0.0 |
| C=CC/C(CS(C)(=O)=O)=N\O | 3.3 |